Torsional energies (computed, isolated molecules, the rest relaxed at each angle, atoms numbered as in the SMILES, hydrogens last, ±0.004 eV)

**F/C=C/S**

C2-C3-S4-H7 angle (degrees)  torsional energy (eV)
0                            0.048
60                           0.065
120                          0.000
180                          0.067
240                          0.000
300                          0.065

**COC(C)(Cl)OC**

C1-O2-C3-C4 angle (degrees)  torsional energy (eV)
0                            0.331
60                           0.158
120                          0.239
180                          0.000
240                          0.239
300                          0.158